Tautomers (calculated, gas phase, 298.15 K, machine-learned potential, ±0.018 eV)

tautomer A        tautomer B        ΔH (A to B) (eV)  ΔG (A to B) (eV)  B at equilibrium (%)
COc1cnc(CN)[nH]1  COc1c[nH]c(CN)n1  -0.117            -0.125            >99